# Calculated geometry (gas phase, Å, at the energy minimum)

## C[C@@H]1C[C@@H](C(=O)CS(N)(=O)=O)C[C@H]2CCCC[C@@H]21, C13H23NO3S

41
C[C@@H]1C[C@@H](C(=O)CS(N)(=O)=O)C[C@H]2CCCC[C@@H]21
C 0.02 -1.96 1.66
C 0.94 -0.95 0.97
C 0.44 0.48 1.16
C -0.84 0.74 0.35
C -1.29 2.15 0.61
O -1.13 3.05 -0.19
C -1.96 2.42 1.95
S -1.15 3.73 2.85
N -1.29 5.07 1.95
O 0.23 3.38 2.89
O -1.90 3.95 4.04
C -0.58 0.47 -1.13
C -0.08 -0.95 -1.36
C 0.22 -1.18 -2.84
C 0.76 -2.58 -3.11
C 2.00 -2.85 -2.27
C 1.70 -2.64 -0.79
C 1.17 -1.23 -0.52
H -0.16 -1.66 2.69
H 0.47 -2.95 1.68
H -0.94 -2.04 1.17
H 1.92 -1.02 1.47
H 0.28 0.69 2.22
H 1.21 1.19 0.82
H -1.63 0.08 0.72
H -1.93 1.55 2.61
H -2.99 2.71 1.79
H -0.98 4.92 0.99
H -2.21 5.47 2.00
H -1.50 0.65 -1.70
H 0.16 1.18 -1.49
H -0.86 -1.66 -1.06
H 0.95 -0.44 -3.17
H -0.69 -1.00 -3.43
H -0.01 -3.32 -2.86
H 0.99 -2.70 -4.17
H 2.37 -3.86 -2.44
H 2.80 -2.16 -2.57
H 0.95 -3.38 -0.48
H 2.59 -2.82 -0.18
H 1.94 -0.52 -0.86

Rotational constants (GHz): 1.008, 0.170, 0.157

## C[C@@H]1C[C@H](C(=O)CS(N)(=O)=O)C[C@@H]2CCCC[C@@H]21, C13H23NO3S

41
C[C@@H]1C[C@H](C(=O)CS(N)(=O)=O)C[C@@H]2CCCC[C@@H]21
C -2.10 -1.87 -1.87
C -0.83 -1.35 -1.20
C -1.12 -0.91 0.23
C 0.17 -0.46 0.94
C -0.15 -0.05 2.35
O -0.16 1.10 2.73
C -0.46 -1.17 3.34
S 0.95 -1.40 4.40
N 1.09 -0.03 5.27
O 2.08 -1.46 3.53
O 0.64 -2.44 5.32
C 0.85 0.65 0.16
C 1.15 0.21 -1.28
C 1.87 1.30 -2.07
C 0.96 2.48 -2.41
C -0.29 2.00 -3.15
C -1.04 0.95 -2.34
C -0.13 -0.24 -2.00
H -2.89 -1.12 -1.84
H -2.46 -2.76 -1.37
H -1.91 -2.12 -2.92
H -0.12 -2.18 -1.15
H -1.59 -1.74 0.77
H -1.83 -0.09 0.23
H 0.84 -1.33 1.01
H -1.32 -0.92 3.96
H -0.61 -2.13 2.85
H 0.39 0.03 6.00
H 1.13 0.80 4.70
H 1.78 0.93 0.65
H 0.22 1.53 0.18
H 1.81 -0.66 -1.22
H 2.23 0.86 -3.01
H 2.74 1.64 -1.52
H 1.51 3.20 -3.02
H 0.67 3.00 -1.50
H -0.94 2.84 -3.37
H 0.01 1.57 -4.11
H -1.42 1.41 -1.42
H -1.90 0.60 -2.90
H 0.18 -0.68 -2.96

Rotational constants (GHz): 0.800, 0.187, 0.169

## O=C(CBr)NCC(F)(F)F, C4H5BrF3NO

15
O=C(CBr)NCC(F)(F)F
O 0.86 1.61 0.92
C 1.01 0.45 0.59
C 2.43 -0.07 0.50
Br 2.65 -1.94 0.03
N 0.00 -0.40 0.31
C -1.36 0.04 0.33
C -1.93 0.15 -1.06
F -1.88 -1.03 -1.70
F -3.21 0.53 -1.02
F -1.27 1.03 -1.81
H 2.96 0.51 -0.26
H 2.91 0.07 1.46
H 0.22 -1.34 0.03
H -1.99 -0.65 0.89
H -1.39 1.03 0.79

Rotational constants (GHz): 1.774, 0.405, 0.356

## CSc1nccc(S)n1, C5H6N2S2

15
CSc1nccc(S)n1
C 0.47 1.24 2.73
S -0.84 0.19 2.10
C -0.31 -0.04 0.45
N 0.81 0.53 0.03
C 1.13 0.30 -1.25
C 0.36 -0.49 -2.09
C -0.79 -1.04 -1.53
S -1.83 -2.04 -2.52
N -1.14 -0.82 -0.27
H 1.43 0.74 2.66
H 0.51 2.18 2.18
H 0.22 1.43 3.77
H 2.04 0.76 -1.61
H 0.64 -0.67 -3.12
H -2.71 -2.27 -1.54

Rotational constants (GHz): 2.803, 0.697, 0.560

## CO[C@@H]1[C@@H](C(=O)Nc2snnc2O)CC[C@@H]1S(N)(=O)=O, C9H14N4O5S2

34
CO[C@@H]1[C@@H](C(=O)Nc2snnc2O)CC[C@@H]1S(N)(=O)=O
C 1.64 -1.66 -1.17
O 1.15 -0.78 -0.17
C -0.25 -0.65 -0.17
C -0.65 0.54 0.71
C -0.47 1.85 -0.02
O -1.34 2.70 -0.16
N 0.78 2.03 -0.53
C 1.12 3.16 -1.26
S 0.13 4.50 -1.60
N 1.33 5.27 -2.46
N 2.43 4.57 -2.51
C 2.33 3.40 -1.85
O 3.37 2.54 -1.79
C -2.08 0.26 1.17
C -2.42 -1.16 0.67
C -1.08 -1.83 0.36
S -0.33 -2.59 1.79
N -1.49 -3.65 2.27
O 0.78 -3.36 1.35
O -0.21 -1.60 2.81
H 1.32 -2.68 -0.97
H 2.72 -1.61 -1.13
H 1.30 -1.34 -2.16
H -0.60 -0.48 -1.20
H 0.03 0.53 1.56
H 1.46 1.29 -0.44
H 4.10 2.94 -2.26
H -2.77 1.00 0.77
H -2.14 0.31 2.26
H -2.98 -1.10 -0.26
H -3.02 -1.73 1.37
H -1.17 -2.64 -0.36
H -1.86 -3.42 3.18
H -1.15 -4.60 2.22

Rotational constants (GHz): 0.713, 0.145, 0.128

## CO[C@@H]1[C@@H](C(=O)Nc2snnc2O)CC[C@H]1S(N)(=O)=O, C9H14N4O5S2

34
CO[C@@H]1[C@@H](C(=O)Nc2snnc2O)CC[C@H]1S(N)(=O)=O
C -2.60 0.04 -0.18
O -1.40 0.79 -0.00
C -0.26 0.19 -0.57
C 0.99 0.88 -0.02
C 1.39 0.38 1.35
O 2.52 0.05 1.65
N 0.36 0.32 2.24
C 0.54 -0.13 3.54
S 2.00 -0.64 4.26
N 1.25 -0.97 5.71
N -0.02 -0.71 5.68
C -0.44 -0.25 4.49
O -1.73 0.07 4.27
C 2.03 0.71 -1.10
C 1.23 1.00 -2.37
C -0.15 0.37 -2.11
S -0.30 -1.21 -2.92
N -0.22 -0.81 -4.52
O -1.62 -1.70 -2.66
O 0.85 -1.98 -2.60
H -2.48 -0.97 0.23
H -2.87 -0.03 -1.23
H -3.37 0.57 0.37
H -0.24 -0.88 -0.32
H 0.72 1.94 0.08
H -0.57 0.59 1.94
H -2.21 -0.10 5.09
H 2.88 1.38 -0.97
H 2.40 -0.31 -1.11
H 1.10 2.08 -2.50
H 1.71 0.62 -3.27
H -0.97 0.97 -2.48
H 0.57 -1.25 -4.96
H -1.09 -1.02 -4.99

Rotational constants (GHz): 0.628, 0.145, 0.132